## Computed tautomers (gas phase, 298.15 K, ±0.5 kcal/mol)

tautomer A	tautomer B	ΔH (A to B) (kcal/mol)	ΔG (A to B) (kcal/mol)
Nc1ccc(CSCC=O)cc1	Nc1ccc(CSC=CO)cc1	4.9	5.2
O=CNc1cnns1	O=CN=c1cn[nH]s1	6.2	7.0
O=CNc1cnns1	OC=Nc1cnns1	10.9	10.5
COc1ccc(-c2ccnc(O)c2)cc1	COc1ccc(-c2cc[nH]c(=O)c2)cc1	0.8	0.6